Bonds broken and formed (computed, gas phase, 298.15 K, bond dissociation enthalpies in kJ/mol, machine-learned potential, ±2 kJ/mol):

CSCCCCCN(C)C + water, O -> CN(C)CCCCCO + methanethiol, CS
Broken: C-S in CSCCCCCN(C)C 305, O-H in water, O 496
Formed: C-O in CN(C)CCCCCO 398, S-H in methanethiol, CS 360
ΔH = 801 - 758 = 43 kJ/mol